## Deprotonation enthalpies, calculated (gas phase, 298.15 K, from a machine-learned potential, ±2 kJ/mol)

### CC(=O)OCC(C)ON=O

ion formed,atom,deprotonation enthalpy (kJ/mol)
[CH2-]C(=O)OCC(C)ON=O,C,1527.0

### CC(=O)OCC(C)P(C)(C)=O

ion formed,atom,deprotonation enthalpy (kJ/mol)
[CH2-]C(=O)OCC(C)P(C)(C)=O,C,1518.7

### CC(=O)OCC(C)S

ion formed,atom,deprotonation enthalpy (kJ/mol)
CC(=O)OCC(C)[S-],S,1449.3
[CH2-]C(=O)OCC(C)S,C,1530.9

### CC(=O)OCC(C)[N+](=O)[O-]

ion formed,atom,deprotonation enthalpy (kJ/mol)
CC(=O)OC[C-](C)[N+](=O)[O-],C,1460.7
[CH2-]C(=O)OCC(C)[N+](=O)[O-],C,1512.6